Conformers (computed, gas phase, atoms numbered as in the SMILES, hydrogens last, machine-learned potential, ±0.4 kJ/mol)

C[C@@H](Cl)C1CCC1

| conformer | shape | relative energy (kJ/mol) |
| --- | --- | --- |
| 1 | C1-C2-C4-C5 173° | 0.0 |
| 2 | C1-C2-C4-C5 172° | 4.3 |
| 3 | C1-C2-C4-C5 -174° | 6.4 |
| 4 | C1-C2-C4-C5 52° | 8.5 |

O=C(CCF)C(=O)COC(F)(F)F

| conformer | shape | relative energy (kJ/mol) |
| --- | --- | --- |
| 1 | O1-C2-C3-C4 -18°; C2-C3-C4-F5 -70°; O1-C2-C6-O7 -175°; C2-C6-C8-O9 179°; C6-C8-O9-C10 97° | 0.0 |
| 2 | O1-C2-C3-C4 -21°; C2-C3-C4-F5 -69°; O1-C2-C6-O7 -176°; C2-C6-C8-O9 179°; C6-C8-O9-C10 -178° | 0.3 |
| 3 | O1-C2-C3-C4 20°; C2-C3-C4-F5 70°; O1-C2-C6-O7 174°; C2-C6-C8-O9 179°; C6-C8-O9-C10 96° | 0.4 |
| 4 | O1-C2-C3-C4 118°; C2-C3-C4-F5 -56°; O1-C2-C6-O7 165°; C2-C6-C8-O9 178°; C6-C8-O9-C10 96° | 0.9 |
| 5 | O1-C2-C3-C4 118°; C2-C3-C4-F5 -54°; O1-C2-C6-O7 166°; C2-C6-C8-O9 -178°; C6-C8-O9-C10 -98° | 0.9 |

C/N=C(\Cc1cccs1)[S@@](C)=O

| conformer | shape | relative energy (kJ/mol) |
| --- | --- | --- |
| 1 | N2-C3-C4-C5 -94°; C3-C4-C5-C6 -100°; N2-C3-S10-C11 75° | 0.0 |
| 2 | N2-C3-C4-C5 92°; C3-C4-C5-C6 92°; N2-C3-S10-C11 61° | 3.2 |
| 3 | N2-C3-C4-C5 -83°; C3-C4-C5-C6 99°; N2-C3-S10-C11 62° | 4.8 |

COc1ccc(CC(=O)F)cc1

| conformer | shape | relative energy (kJ/mol) |
| --- | --- | --- |
| 1 | C1-O2-C3-C4 180°; C5-C6-C7-C8 83°; C6-C7-C8-O9 -108° | 0.0 |
| 2 | C1-O2-C3-C4 -1°; C5-C6-C7-C8 80°; C6-C7-C8-O9 -106° | 0.1 |

CC(=O)CN(C)C(=O)CC1CCC1

| conformer | shape | relative energy (kJ/mol) |
| --- | --- | --- |
| 1 | C1-C2-C4-N5 159°; C2-C4-N5-C6 89°; C4-N5-C7-O8 -9°; N5-C7-C9-C10 -85°; C7-C9-C10-C11 -60° | 0.0 |
| 2 | C1-C2-C4-N5 -163°; C2-C4-N5-C6 -85°; C4-N5-C7-O8 10°; N5-C7-C9-C10 -173°; C7-C9-C10-C11 175° | 0.3 |
| 3 | C1-C2-C4-N5 161°; C2-C4-N5-C6 88°; C4-N5-C7-O8 -8°; N5-C7-C9-C10 -101°; C7-C9-C10-C11 77° | 2.7 |
| 4 | C1-C2-C4-N5 -34°; C2-C4-N5-C6 -80°; C4-N5-C7-O8 -3°; N5-C7-C9-C10 -172°; C7-C9-C10-C11 174° | 4.4 |
| 5 | C1-C2-C4-N5 -37°; C2-C4-N5-C6 -80°; C4-N5-C7-O8 -2°; N5-C7-C9-C10 -180°; C7-C9-C10-C11 -176° | 4.4 |

CC(C)NC(=O)NOc1ccccc1

| conformer | shape | relative energy (kJ/mol) |
| --- | --- | --- |
| 1 | C1-C2-N4-C5 -160°; C2-N4-C5-O6 5°; N4-C5-N7-O8 26°; C5-N7-O8-C9 -119°; N7-O8-C9-C10 -174° | 0.0 |
| 2 | C1-C2-N4-C5 156°; C2-N4-C5-O6 -5°; N4-C5-N7-O8 -27°; C5-N7-O8-C9 114°; N7-O8-C9-C10 174° | 0.1 |
| 3 | C1-C2-N4-C5 -157°; C2-N4-C5-O6 3°; N4-C5-N7-O8 -24°; C5-N7-O8-C9 116°; N7-O8-C9-C10 -6° | 0.2 |
| 4 | C1-C2-N4-C5 63°; C2-N4-C5-O6 -2°; N4-C5-N7-O8 -26°; C5-N7-O8-C9 116°; N7-O8-C9-C10 -8° | 6.4 |
| 5 | C1-C2-N4-C5 -174°; C2-N4-C5-O6 -151°; N4-C5-N7-O8 43°; C5-N7-O8-C9 -135°; N7-O8-C9-C10 -3° | 20.1 |